**Geometry (calculated, gas phase, Å, at the energy minimum)**

CC(C)NC(=S)NCC#N, C6H11N3S

21
CC(C)NC(=S)NCC#N C6H11N3S
H 1.683 1.404 2.749
N -0.127 -0.071 -0.498
C -1.594 -0.835 -2.256
C 0.167 0.591 0.641
H -2.433 -2.556 -0.240
H 0.645 -0.365 -1.075
C 1.898 1.875 1.792
H -0.694 -2.752 -0.482
H -1.583 0.148 -2.722
H -2.544 -1.316 -2.480
N 1.470 1.003 0.718
S -0.921 0.898 1.859
N 4.472 2.301 1.550
H -2.166 -0.084 -0.324
H 1.991 1.071 -0.141
C -1.462 -2.092 -0.075
H 1.374 2.833 1.779
C 3.339 2.109 1.669
H -0.804 -1.442 -2.705
H -1.306 -1.987 0.997
C -1.403 -0.732 -0.753

Rotational constants (GHz): 2.204, 0.518, 0.453

CC(C)NC(=S)NCO, C5H12N2OS

21
CC(C)NC(=S)NCO C5H12N2OS
H -0.757 1.214 -0.489
O -1.630 -3.224 -1.119
H -0.023 3.025 0.937
H 1.690 3.024 1.339
N -0.057 0.571 -0.156
C -0.042 -0.667 -0.684
C 0.930 1.092 0.784
H 1.190 2.917 -0.352
H -2.095 -2.201 -2.782
C 0.625 0.639 2.203
S 1.161 -1.783 -0.368
H 1.894 0.684 0.480
H -0.841 -3.353 -0.577
H -1.927 -0.399 -1.373
H -0.356 -2.534 -2.584
H -0.331 1.046 2.535
C 0.947 2.605 0.663
C -1.276 -2.261 -2.071
N -1.088 -0.937 -1.519
H 0.584 -0.446 2.252
H 1.402 0.988 2.883

Rotational constants (GHz): 2.663, 0.723, 0.657

CC(C)NC(=S)Nc1cccs1, C8H12N2S2

24
CC(C)NC(=S)Nc1cccs1 C8H12N2S2
H 2.024 -0.378 -3.840
C 2.125 -0.598 -2.789
C 1.896 0.344 -1.752
H -2.505 -0.806 -0.446
S 0.769 1.177 2.966
N 1.958 0.464 0.727
N -0.310 0.131 0.759
H -3.503 -0.896 1.001
H 1.598 1.371 -1.900
H -2.052 -1.898 0.873
S 2.586 -1.844 -0.603
C -2.477 -0.923 0.640
H -0.184 -0.187 -0.190
C 2.513 -1.818 -2.310
H -2.369 1.748 -0.047
C -2.284 1.562 1.025
H 2.772 -2.698 -2.874
H -1.668 2.338 1.473
C -1.670 0.194 1.279
C 0.773 0.558 1.420
H -3.281 1.614 1.462
H 2.767 0.692 1.280
C 2.114 -0.181 -0.507
H -1.591 0.034 2.353

Rotational constants (GHz): 1.096, 0.438, 0.369

CC(C)NC(N)=S, C4H10N2S

17
CC(C)NC(N)=S C4H10N2S
H -0.152 -2.499 0.255
H -1.375 -0.059 -2.346
H 0.734 -0.696 -1.200
H -1.165 -2.338 -1.186
C 1.291 0.993 0.699
C -0.169 -0.519 -0.618
S 2.285 1.403 -0.567
H 1.139 1.046 2.741
H -0.368 0.077 1.395
C -0.836 -1.839 -0.276
C -1.091 0.403 -1.401
H 2.297 2.079 2.044
N 1.441 1.566 1.935
H -2.001 0.606 -0.832
H -1.718 -1.678 0.348
H -0.588 1.345 -1.612
N 0.275 0.111 0.620

Rotational constants (GHz): 3.391, 1.371, 1.147

CCNC(=S)NC(=O)O, C4H8N2O2S

17
CCNC(=S)NC(=O)O C4H8N2O2S
H 1.070 1.787 1.692
C 1.416 2.085 0.704
H -3.563 -1.923 -1.491
O -1.798 -0.495 -1.689
H -1.386 -2.220 0.930
N 0.463 0.056 -0.323
C 0.077 -0.865 0.555
S 0.877 -1.300 1.940
O -3.014 -2.127 -0.727
H 0.669 2.733 0.249
H -0.155 0.224 -1.108
H 1.997 1.139 -1.151
H 2.422 0.222 0.299
H 2.339 2.652 0.818
N -1.122 -1.522 0.255
C -1.955 -1.303 -0.799
C 1.663 0.856 -0.154

Rotational constants (GHz): 2.126, 0.879, 0.656

CCNC(=S)NCF, C4H9FN2S

17
CCNC(=S)NCF C4H9FN2S
H 1.332 1.778 1.638
C -0.591 -2.540 -0.037
H -0.801 2.065 -0.544
H -1.565 -2.141 0.242
H -0.674 -3.558 -0.403
H 0.439 -2.160 -1.826
C 0.018 -0.366 -1.014
C -0.415 1.622 0.371
H 1.641 2.047 -0.086
F 0.153 -2.583 1.151
N -0.351 0.185 0.158
H -0.274 -0.394 0.980
C 0.936 2.220 0.724
S 0.418 0.477 -2.387
H 0.841 3.294 0.878
H -1.137 1.795 1.168
N 0.031 -1.740 -1.011

Rotational constants (GHz): 2.120, 1.183, 0.828